## Bond lengths and angles (calculated, gas phase, atoms numbered as in the SMILES, hydrogens last)

### C=C[C@@H](O/C=C\O)[Si](C)(C)C

| bond | length (Å) |
| --- | --- |
| C1=C2 | 1.334 |
| C2-C3 | 1.493 |
| C3-O4 | 1.442 |
| O4-C5 | 1.377 |
| C5=C6 | 1.332 |
| C6-O7 | 1.361 |
| C3-Si8 | 1.904 |
| Si8-C9 | 1.864 |
| Si8-C10 | 1.865 |
| Si8-C11 | 1.865 |

| angle | value (degrees) |
| --- | --- |
| C1-C2-C3 | 124.4 |
| C2-C3-O4 | 111.3 |
| C2-C3-Si8 | 112.3 |
| O4-C3-Si8 | 106.1 |
| C3-O4-C5 | 113.9 |
| O4-C5-C6 | 118.4 |
| C5-C6-O7 | 123.3 |
| C3-Si8-C9 | 108.7 |
| C3-Si8-C10 | 107.6 |
| C3-Si8-C11 | 107.8 |
| C9-Si8-C10 | 111.1 |
| C9-Si8-C11 | 110.6 |
| C10-Si8-C11 | 110.9 |

### C=C[C@@H](O/C=C\O)c1cccs1

| bond | length (Å) |
| --- | --- |
| C1=C2 | 1.330 |
| C2-C3 | 1.500 |
| C3-O4 | 1.426 |
| O4-C5 | 1.379 |
| C5=C6 | 1.332 |
| C6-O7 | 1.358 |
| C3-C8 | 1.502 |
| C8:C9 | 1.368 |
| C9:C10 | 1.422 |
| C10:C11 | 1.365 |
| C11:S12 | 1.711 |
| S12:C8 | 1.720 |

| angle | value (degrees) |
| --- | --- |
| C1-C2-C3 | 124.9 |
| C2-C3-O4 | 108.3 |
| C2-C3-C8 | 111.6 |
| O4-C3-C8 | 112.0 |
| C3-O4-C5 | 114.2 |
| O4-C5-C6 | 118.1 |
| C5-C6-O7 | 123.7 |
| C3-C8-C9 | 127.4 |
| C3-C8-S12 | 121.4 |
| C9-C8-S12 | 111.1 |
| C8-C9-C10 | 112.9 |
| C9-C10-C11 | 112.0 |
| C10-C11-S12 | 112.0 |
| C11-S12-C8 | 91.9 |

### C=C[C@@H](O/C=C/OC(C)=O)[C@H]1CO1

| bond | length (Å) |
| --- | --- |
| C1=C2 | 1.330 |
| C2-C3 | 1.501 |
| C3-O4 | 1.422 |
| O4-C5 | 1.356 |
| C5=C6 | 1.332 |
| C6-O7 | 1.390 |
| O7-C8 | 1.354 |
| C8-C9 | 1.498 |
| C8=O10 | 1.202 |
| C3-C11 | 1.509 |
| C11-C12 | 1.459 |
| C12-O13 | 1.434 |
| O13-C11 | 1.422 |

| angle | value (degrees) |
| --- | --- |
| C1-C2-C3 | 123.6 |
| C2-C3-O4 | 111.5 |
| C2-C3-C11 | 109.7 |
| O4-C3-C11 | 107.7 |
| C3-O4-C5 | 117.0 |
| O4-C5-C6 | 127.2 |
| C5-C6-O7 | 116.8 |
| C6-O7-C8 | 116.2 |
| O7-C8-C9 | 110.4 |
| O7-C8-O10 | 123.7 |
| C9-C8-O10 | 125.9 |
| C3-C11-C12 | 123.2 |
| C3-C11-O13 | 116.6 |
| C12-C11-O13 | 59.7 |